Calculated acidities of CC(C)c1ccc(S)cc1 (gas phase, 298.15 K, machine-learned potential, ±2 kJ/mol)

ion formed,atom,deprotonation enthalpy (kJ/mol)
CC(C)c1ccc([S-])cc1,S,1423